## Vibrations (computed, isolated molecules, harmonic)

### O/N=C(\F)c1cn[nH]c1, C4H4FN3O

Vibrational wavenumbers, cm⁻¹: 64, 140, 141, 300, 327, 400, 403, 477, 540, 623, 679, 697, 817, 829, 892, 949, 965, 1019, 1052, 1151, 1168, 1260, 1341, 1395, 1430, 1450, 1513, 1621, 1740, 3272, 3282, 3688, 3844
Zero-point energy: 56.4 kcal/mol
Entropy at 298.15 K (vibrations below 60 cm^-1 counted as 60): 365.3 J/(mol K)
Rotational constants (GHz): 4.751, 1.006, 0.830

### CC[C@@]12CCC[C@@H]1[C@@H](Br)NCC2, C10H18BrN

Vibrational wavenumbers, cm⁻¹: 44, 73, 112, 146, 167, 221, 233, 263, 276, 308, 326, 364, 428, 449, 474, 547, 590, 699, 721, 748, 784, 803, 821, 874, 889, 910, 930, 942, 962, 997, 1026, 1042, 1065, 1069, 1072, 1101, 1132, 1168, 1175, 1183, 1200, 1233, 1243, 1256, 1266, 1278, 1290, 1314, 1328, 1340, 1345, 1368, 1374, 1379, 1389, 1402, 1418, 1476, 1488, 1492, 1498, 1501, 1506, 1511, 1517, 1527, 3006, 3024, 3040, 3043, 3044, 3052, 3061, 3066, 3070, 3074, 3077, 3091, 3098, 3103, 3115, 3119, 3122, 3490
Zero-point energy: 169.8 kcal/mol
Entropy at 298.15 K (vibrations below 60 cm^-1 counted as 60): 454.7 J/(mol K)
Rotational constants (GHz): 1.236, 0.427, 0.369

### CC[C@@]12CCC[C@H]1[C@H](Br)NCC2, C10H18BrN

Vibrational wavenumbers, cm⁻¹: 67, 84, 106, 147, 166, 176, 199, 251, 298, 330, 335, 348, 428, 470, 503, 533, 593, 616, 660, 716, 723, 790, 808, 858, 876, 911, 921, 966, 992, 1007, 1025, 1037, 1057, 1080, 1087, 1123, 1130, 1139, 1174, 1186, 1222, 1232, 1258, 1263, 1266, 1276, 1305, 1316, 1329, 1340, 1356, 1358, 1366, 1385, 1397, 1418, 1438, 1485, 1490, 1497, 1501, 1506, 1511, 1518, 1521, 1528, 2994, 3029, 3039, 3041, 3042, 3047, 3055, 3066, 3087, 3091, 3099, 3108, 3110, 3112, 3119, 3122, 3131, 3602
Zero-point energy: 170.0 kcal/mol
Entropy at 298.15 K (vibrations below 60 cm^-1 counted as 60): 456.1 J/(mol K)
Rotational constants (GHz): 1.208, 0.438, 0.373